## Isomers of C15H20N2O, computed (isolated molecules, 298.15 K, ±3 kJ/mol)

isomer: ΔH relative to the lowest isomer listed (kJ/mol)
- CN(Cc1ccc(C#N)cc1)C(=O)CC(C)(C)C: 7
- Cc1nc[nH]c1CCCc1cccc(CCO)c1: 0
- CC(C)(C)c1cccc(Cc2[nH]ccc2NO)c1: 177
- C(=C\[C@@H]1CC[C@@H]2CC[C@@]23CCC[C@@H]13)/c1cnon1: 325